Isomers, computed (isolated molecules, 298.15 K)

C11H14N2 (±0.2 kcal/mol):

isomer	relative enthalpy (kcal/mol)
C=C(/C=C/c1ccc(N)cc1)CN	0.0
C=C(/C=C\c1ccc(N)cc1)CN	4.6

C14H17N4O3P (±0.3 kcal/mol):

isomer	relative enthalpy (kcal/mol)
CP(C)C(=O)c1ccc(CCCO)cc1/C=N/c1nnno1	0.0
CP(C)C(=O)c1ccc(CCCO)cc1/C=N\c1nnno1	2.9

C11H9F3N2O (±0.7 kcal/mol):

isomer	relative enthalpy (kcal/mol)
COc1cc(-c2ccc(C(F)(F)F)cc2)[nH]n1	0.0
C/N=C(/COC(F)(F)F)c1ccc(C#N)cc1	4.4
N#CCC/C(=N\O)c1ccc(C(F)(F)F)cc1	19.9

C6H9BrO3 (±0.2 kcal/mol):

isomer	relative enthalpy (kcal/mol)
COC[C@H]1C(=O)OC[C@@H]1Br	0.0
COC[C@H]1C(=O)OC[C@H]1Br	0.9

C14H15F3O (±0.8 kcal/mol):

isomer	relative enthalpy (kcal/mol)
C=C[C@H](C[C@@H](C=C)c1ccccc1)OC(F)(F)F	0.0
C=C[C@H](O)C[C@H](C=C)c1ccc(C(F)(F)F)cc1	0.3

C4H6ClNO2 (±0.18 kcal/mol):

isomer	relative enthalpy (kcal/mol)
NCOC(=O)/C=C/Cl	0.0
NCOC(=O)/C=C\Cl	3.2

C15H20N2O3 (±0.3 kcal/mol):

isomer	relative enthalpy (kcal/mol)
O=C(Nc1cnco1)[C@H]1CC[C@H]2[C@@H]3CCC[C@H]3CO[C@@H]21	0.0
O=C(Nc1cnco1)[C@H]1CC[C@H]2[C@H]3CCC[C@H]3CO[C@@H]21	0.4
O=C(Nc1cnco1)[C@H]1CC[C@H]2[C@H]3CCC[C@H]3CO[C@H]21	1.4
O=C(Nc1cnco1)[C@H]1CC[C@H]2[C@H]3CCC[C@@H]3CO[C@@H]21	9.6

C8H10O4S (±0.2 kcal/mol):

isomer	relative enthalpy (kcal/mol)
CS(=O)(=O)/C=C/OCc1ccco1	0.0
CS(=O)(=O)/C=C\OCc1ccco1	3.0